# Computed bond strengths (isolated molecules, 298.15 K, machine-learned potential, ±2 kJ/mol)

## CP(C)CCC#N

bond,radicals formed,bond dissociation enthalpy (kJ/mol)
C-C,[CH2]CP(C)C + [C]#N,498.5
C-H,[CH2]P(C)CCC#N + [H],407.7
C-H,CP(C)[CH]CC#N + [H],404.4
C-H,CP(C)C[CH]C#N + [H],378.5
C-C,[CH2]P(C)C + [CH2]C#N,324.6
C-P,[CH3] + C[P]CCC#N,311.5
C-P,C[P]C + [CH2]CC#N,307.7

## CS(=O)(=O)C(C#N)CC(=O)O

bond,radicals formed,bond dissociation enthalpy (kJ/mol)
C-C,CS(=O)(=O)[CH]CC(=O)O + [C]#N,479.5
O-H,CS(=O)(=O)C(C#N)CC([O])=O + [H],469.2
C-O,CS(=O)(=O)C(C#N)C[C]=O + [OH],462.1
C-H,[CH2]S(=O)(=O)C(C#N)CC(=O)O + [H],439.7
C-H,CS(=O)(=O)C(C#N)[CH]C(=O)O + [H],405.7
C-H,CS(=O)(=O)[C](C#N)CC(=O)O + [H],387.6
C-C,[CH2]C(C#N)S(C)(=O)=O + O=[C]O,384.0
C-C,CS(=O)(=O)[CH]C#N + [CH2]C(=O)O,338.7
C-S,[CH3] + N#CC(CC(=O)O)[S](=O)=O,310.8
C-S,C[S](=O)=O + N#C[CH]CC(=O)O,247.1

## CS(=O)(=O)C(C#N)CC=O

bond,radicals formed,bond dissociation enthalpy (kJ/mol)
C-C,CS(=O)(=O)[CH]CC=O + [C]#N,479.3
C-H,[CH2]S(=O)(=O)C(C#N)CC=O + [H],439.6
C-H,CS(=O)(=O)C(C#N)[CH]C=O + [H],392.9
C-H,CS(=O)(=O)[C](C#N)CC=O + [H],387.0
C-H,CS(=O)(=O)C(C#N)C[C]=O + [H],380.5
C-C,[CH2]C(C#N)S(C)(=O)=O + [CH]=O,347.6
C-C,CS(=O)(=O)[CH]C#N + [CH2]C=O,327.5
C-S,[CH3] + N#CC(CC=O)[S](=O)=O,311.3
C-S,C[S](=O)=O + N#C[CH]CC=O,248.0

## CS(=O)(=O)CC(C#N)C1CCC1

bond,radicals formed,bond dissociation enthalpy (kJ/mol)
C-C,CS(=O)(=O)C[CH]C1CCC1 + [C]#N,485.2
C-H,[CH2]S(=O)(=O)CC(C#N)C1CCC1 + [H],438.0
C-H,CS(=O)(=O)[CH]C(C#N)C1CCC1 + [H],424.8
C-H,CS(=O)(=O)CC(C#N)C1[CH]CC1 + [H],421.2
C-H,CS(=O)(=O)CC(C#N)C1C[CH]C1 + [H],420.1
C-H,CS(=O)(=O)CC(C#N)[C]1CCC1 + [H],418.6
C-H,CS(=O)(=O)C[C](C#N)C1CCC1 + [H],368.5
C-C,CS(=O)(=O)C[CH]C#N + [CH]1CCC1,350.3
C-C,[CH2]S(C)(=O)=O + N#C[CH]C1CCC1,347.5
C-S,[CH3] + N#CC(C[S](=O)=O)C1CCC1,305.6
C-S,C[S](=O)=O + [CH2]C(C#N)C1CCC1,301.9

## CS(=O)(=O)CC(C#N)c1cccs1

bond,radicals formed,bond dissociation enthalpy (kJ/mol)
C-H,CS(=O)(=O)CC(C#N)c1cc[c]s1 + [H],494.1
C-H,CS(=O)(=O)CC(C#N)c1[c]ccs1 + [H],489.0
C-H,CS(=O)(=O)CC(C#N)c1c[c]cs1 + [H],485.8
C-H,[CH2]S(=O)(=O)CC(C#N)c1cccs1 + [H],438.4
C-H,CS(=O)(=O)[CH]C(C#N)c1cccs1 + [H],426.1
C-C,CS(=O)(=O)C[CH]c1cccs1 + [C]#N,417.2
C-C,CS(=O)(=O)C[CH]C#N + [c]1cccs1,409.2
C-H,CS(=O)(=O)C[C](C#N)c1cccs1 + [H],323.1
C-S,[CH3] + N#CC(C[S](=O)=O)c1cccs1,306.5
C-S,C[S](=O)=O + [CH2]C(C#N)c1cccs1,304.1
C-C,[CH2]S(C)(=O)=O + N#C[CH]c1cccs1,294.4

## CS(=O)CC(C#N)c1ccc(N)cc1

bond,radicals formed,bond dissociation enthalpy (kJ/mol)
C-H,CS(=O)CC(C#N)c1c[c]c(N)cc1 + [H],474.8
C-H,CS(=O)CC(C#N)c1[c]cc(N)cc1 + [H],473.1
C-N,CS(=O)CC(C#N)c1cc[c]cc1 + [NH2],438.9
C-C,CS(=O)C[CH]c1ccc(N)cc1 + [C]#N,438.6
C-H,[CH2]S(=O)CC(C#N)c1ccc(N)cc1 + [H],421.9
C-H,CS(=O)[CH]C(C#N)c1ccc(N)cc1 + [H],413.0
C-C,CS(=O)C[CH]C#N + Nc1cc[c]cc1,397.6
N-H,CS(=O)CC(C#N)c1ccc([NH])cc1 + [H],384.0
C-H,CS(=O)C[C](C#N)c1ccc(N)cc1 + [H],325.3
C-C,[CH2]S(C)=O + N#C[CH]c1ccc(N)cc1,289.7
C-S,C[S]=O + [CH2]C(C#N)c1ccc(N)cc1,233.6
C-S,[CH3] + N#CC(C[S]=O)c1ccc(N)cc1,229.6

## C[Si](C)(C)CC(C#N)c1ccc(C#N)cc1

bond,radicals formed,bond dissociation enthalpy (kJ/mol)
C-C,C[Si](C)(C)CC(C#N)c1cc[c]cc1 + [C]#N,558.4
C-H,C[Si](C)(C)CC(C#N)c1c[c]c(C#N)cc1 + [H],479.4
C-H,C[Si](C)(C)CC(C#N)c1[c]cc(C#N)cc1 + [H],473.8
C-C,C[Si](C)(C)C[CH]c1ccc(C#N)cc1 + [C]#N,427.0
C-H,[CH2][Si](C)(C)CC(C#N)c1ccc(C#N)cc1 + [H],423.2
C-H,C[Si](C)(C)[CH]C(C#N)c1ccc(C#N)cc1 + [H],413.3
C-Si,[CH3] + C[Si](C)CC(C#N)c1ccc(C#N)cc1,389.6
C-Si,C[Si](C)C + [CH2]C(C#N)c1ccc(C#N)cc1,388.7
C-C,C[Si](C)(C)C[CH]C#N + N#Cc1cc[c]cc1,378.3
C-H,C[Si](C)(C)C[C](C#N)c1ccc(C#N)cc1 + [H],323.1
C-C,[CH2][Si](C)(C)C + N#C[CH]c1ccc(C#N)cc1,290.5

## Cc1ccc(C(C#N)CC(C)C)cc1

bond,radicals formed,bond dissociation enthalpy (kJ/mol)
C-H,Cc1c[c]c(C(C#N)CC(C)C)cc1 + [H],472.2
C-H,Cc1[c]cc(C(C#N)CC(C)C)cc1 + [H],471.4
C-C,Cc1ccc([CH]CC(C)C)cc1 + [C]#N,450.4
C-C,[CH3] + CC(C)CC(C#N)c1cc[c]cc1,433.8
C-H,[CH2]C(C)CC(C#N)c1ccc(C)cc1 + [H],425.6
C-H,Cc1ccc(C(C#N)[CH]C(C)C)cc1 + [H],422.1
C-H,C[C](C)CC(C#N)c1ccc(C)cc1 + [H],404.2
C-C,Cc1cc[c]cc1 + CC(C)C[CH]C#N,395.2
C-H,[CH2]c1ccc(C(C#N)CC(C)C)cc1 + [H],383.0
C-C,[CH2]C(C#N)c1ccc(C)cc1 + C[CH]C,378.1
C-C,C[CH]CC(C#N)c1ccc(C)cc1 + [CH3],369.6
C-H,Cc1ccc([C](C#N)CC(C)C)cc1 + [H],336.7
C-C,Cc1ccc([CH]C#N)cc1 + [CH2]C(C)C,299.0